## Isomers of C10H13N (calculated, isolated molecules, 298.15 K, machine-learned potential, ±0.9 kJ/mol)

{"isomer": "N[C@@H]1C[C@H]1Cc1ccccc1", "enthalpy_above_the_lowest_of_these_kj_per_mol": 0.0}
{"isomer": "N[C@@H]1C[C@@H]1Cc1ccccc1", "enthalpy_above_the_lowest_of_these_kj_per_mol": 1.0}